Bonds broken and formed, calculated (gas phase, 298.15 K, bond dissociation enthalpies in kJ/mol, ±2 kJ/mol):

CNc1ncco1 + ClCl -> ClCNc1ncco1 + Cl
Broken: C-H in CNc1ncco1 392, Cl-Cl in ClCl 242
Formed: C-Cl in ClCNc1ncco1 331, H-Cl in Cl 431
ΔH = 634 - 762 = -128 kJ/mol